**Electron affinities of radicals, computed (isolated molecules, 298.15 K, from a machine-learned potential, ±2 kJ/mol)**

radical	anion	electron affinity (kJ/mol)
[CH2]C(=O)c1cccc(C(=O)OCCl)c1	[CH2-]C(=O)c1cccc(C(=O)OCCl)c1	226
[CH2]C(=O)c1cccc(C(=O)OCF)c1	[CH2-]C(=O)c1cccc(C(=O)OCF)c1	227
[CH2]C(=O)c1cccc(C(=O)OCN(C)C)c1	[CH2-]C(=O)c1cccc(C(=O)OCN(C)C)c1	218
[CH2]C(=O)c1cccc(C(=O)OCS)c1	[CH2-]C(=O)c1cccc(C(=O)OCS)c1	222
CC(=O)c1cccc(C(=O)OC[S])c1	CC(=O)c1cccc(C(=O)OC[S-])c1	259
CC(C)(C)COC(=O)c1cccc(C([O])=O)c1	CC(C)(C)COC(=O)c1cccc(C(=O)[O-])c1	368